Computed electron affinities of radicals (isolated molecules, 298.15 K, from a machine-learned potential, ±0.019 eV)

radical	anion	electron affinity (eV)
[CH2]S(=O)(=O)NCCl	[CH2-]S(=O)(=O)NCCl	2.405